**Enthalpies of homolysis, computed (gas phase, 298.15 K, ±1.9 kJ/mol)**

**CCCC(C)C(N)=O**

{"bond": "N-H", "radicals_formed": "CCCC(C)C([NH])=O + hydrogen atom ([H])", "enthalpy_of_homolysis_kj_per_mol": 469}
{"bond": "C-H", "radicals_formed": "[CH2]C(CCC)C(N)=O + hydrogen atom ([H])", "enthalpy_of_homolysis_kj_per_mol": 427}
{"bond": "C-H", "radicals_formed": "[CH2]CCC(C)C(N)=O + hydrogen atom ([H])", "enthalpy_of_homolysis_kj_per_mol": 426}
{"bond": "C-H", "radicals_formed": "CC[CH]C(C)C(N)=O + hydrogen atom ([H])", "enthalpy_of_homolysis_kj_per_mol": 419}
{"bond": "C-H", "radicals_formed": "C[CH]CC(C)C(N)=O + hydrogen atom ([H])", "enthalpy_of_homolysis_kj_per_mol": 414}
{"bond": "C-N", "radicals_formed": "CCCC(C)[C]=O + amino radical ([NH2])", "enthalpy_of_homolysis_kj_per_mol": 412}
{"bond": "C-H", "radicals_formed": "CCC[C](C)C(N)=O + hydrogen atom ([H])", "enthalpy_of_homolysis_kj_per_mol": 384}
{"bond": "C-C", "radicals_formed": "methyl radical ([CH3]) + [CH2]CC(C)C(N)=O", "enthalpy_of_homolysis_kj_per_mol": 376}
{"bond": "C-C", "radicals_formed": "ethyl radical ([CH2]C) + [CH2]C(C)C(N)=O", "enthalpy_of_homolysis_kj_per_mol": 375}
{"bond": "C-C", "radicals_formed": "C[CH]CCC + N[C]=O", "enthalpy_of_homolysis_kj_per_mol": 360}
{"bond": "C-C", "radicals_formed": "CCC[CH]C(N)=O + methyl radical ([CH3])", "enthalpy_of_homolysis_kj_per_mol": 350}
{"bond": "C-C", "radicals_formed": "[CH2]CC + C[CH]C(N)=O", "enthalpy_of_homolysis_kj_per_mol": 346}

**CCCC(C)C=O**

{"bond": "C-H", "radicals_formed": "[CH2]CCC(C)C=O + hydrogen atom ([H])", "enthalpy_of_homolysis_kj_per_mol": 425}
{"bond": "C-H", "radicals_formed": "[CH2]C(C=O)CCC + hydrogen atom ([H])", "enthalpy_of_homolysis_kj_per_mol": 424}
{"bond": "C-H", "radicals_formed": "C[CH]CC(C)C=O + hydrogen atom ([H])", "enthalpy_of_homolysis_kj_per_mol": 412}
{"bond": "C-H", "radicals_formed": "CC[CH]C(C)C=O + hydrogen atom ([H])", "enthalpy_of_homolysis_kj_per_mol": 411}
{"bond": "C-C", "radicals_formed": "methyl radical ([CH3]) + [CH2]CC(C)C=O", "enthalpy_of_homolysis_kj_per_mol": 375}
{"bond": "C-H", "radicals_formed": "CCCC(C)[C]=O + hydrogen atom ([H])", "enthalpy_of_homolysis_kj_per_mol": 371}
{"bond": "C-C", "radicals_formed": "ethyl radical ([CH2]C) + [CH2]C(C)C=O", "enthalpy_of_homolysis_kj_per_mol": 371}
{"bond": "C-H", "radicals_formed": "CCC[C](C)C=O + hydrogen atom ([H])", "enthalpy_of_homolysis_kj_per_mol": 359}
{"bond": "C-C", "radicals_formed": "C[CH]CCC + formyl radical ([CH]=O)", "enthalpy_of_homolysis_kj_per_mol": 343}
{"bond": "C-C", "radicals_formed": "CCC[CH]C=O + methyl radical ([CH3])", "enthalpy_of_homolysis_kj_per_mol": 332}
{"bond": "C-C", "radicals_formed": "[CH2]CC + C[CH]C=O", "enthalpy_of_homolysis_kj_per_mol": 327}